## Torsional energies (computed, isolated molecules, the rest relaxed at each angle, atoms numbered as in the SMILES, hydrogens last, ±0.004 eV)

### N#Cc1ccc(C2=NNCC2)cc1

C5-C6-C7-N8 angle (degrees): energy (eV)
-150: 0.041
-120: 0.165
-90: 0.244
-60: 0.165
-30: 0.040
0: 0.000
30: 0.040
60: 0.165
90: 0.244
120: 0.165
150: 0.041
180: 0.000

### C=C[C@@H]1NC(=O)NC1=O

C1-C2-C3-N4 angle (degrees): energy (eV)
-150: 0.041
-120: 0.021
-90: 0.075
-60: 0.130
-30: 0.057
0: 0.000
30: 0.042
60: 0.129
90: 0.118
120: 0.077
150: 0.090
180: 0.087